Calculated conformers (isolated molecules, atoms numbered as in the SMILES, hydrogens last, from a machine-learned potential, ±0.1 kcal/mol):

C1CC[C@@H]2SCCC[C@@H]2C1:

{"conformer": "1", "shape": "S5 on C4 equatorial; C8 on C9 axial; C3 on C4 axial; C10 on C9 equatorial", "delta_e_kcal_per_mol": 0.00}
{"conformer": "2", "shape": "differs in other angles", "delta_e_kcal_per_mol": 4.72}
{"conformer": "3", "shape": "differs in other angles", "delta_e_kcal_per_mol": 5.82}
{"conformer": "4", "shape": "differs in other angles", "delta_e_kcal_per_mol": 7.50}

C1CC[C@@H]2SCCC[C@H]2C1:

{"conformer": "1", "shape": "S5 on C4 equatorial; C8 on C9 equatorial; C3 on C4 equatorial; C10 on C9 equatorial", "delta_e_kcal_per_mol": 0.00}
{"conformer": "2", "shape": "differs in other angles", "delta_e_kcal_per_mol": 5.20}